Computed geometry (gas phase, Å, at the energy minimum)

40
C13H24N2S
C -1.5900 2.4524 -0.0411
C 1.9400 -0.6244 -3.0194
H -2.6188 -3.5272 1.7073
H -1.1801 0.4144 3.4429
H 0.5134 0.6153 -4.0092
H -2.8711 -1.7719 1.7892
H 1.2546 1.6465 -0.6790
H -2.2593 1.9868 -0.7676
N -1.2515 0.2368 0.9691
C -0.5771 1.4301 0.4450
C -0.0920 0.5838 -1.9489
H -0.0279 1.8765 1.2829
C -0.2857 -0.1719 3.5985
H 1.1932 -1.3874 2.7333
H 1.5755 1.4912 -2.9310
C -0.1818 -0.7551 1.1527
H -1.8574 -0.1156 0.2327
N -2.4159 3.0390 1.0093
H -0.6361 -0.3656 -1.9434
C 1.6476 -1.4241 -0.6218
H -1.0717 3.2577 -0.5650
H 0.1246 -0.2403 4.5957
H 2.1561 -2.1105 0.0579
C 1.0123 -0.3165 0.2122
H 1.7891 0.0638 0.8822
H -2.8165 2.2920 1.5633
H -1.8341 3.5737 1.6420
H -1.7562 -2.5624 2.9255
H 3.1562 -0.0324 -1.3264
H 1.3873 -1.5205 -3.3172
C 2.6246 -0.9185 -1.6867
C 0.4622 0.9024 -0.5570
H -0.8143 1.3525 -2.2279
H 3.3836 -1.6834 -1.8579
H 0.8776 -2.0139 -1.1236
H 2.6995 -0.4629 -3.7873
S -0.8069 -2.4172 0.7114
C 0.2987 -0.7936 2.5759
C -2.1440 -2.5701 1.9105
C 0.9923 0.5701 -3.0287
SMILES: C=C[C@@]1(SC)N[C@H](CN)[C@@H]2CCCCC[C@@H]21

28
C10H12N4O2
N 1.5693 1.1463 1.7190
N -1.0317 1.2974 2.5839
H -1.9167 1.7573 -0.3635
N 1.1365 -0.5735 -2.6073
H -1.7597 -1.2064 0.3418
C 0.8599 -1.7501 -0.4897
C 0.4728 -0.4884 -1.2158
C 0.5623 1.0061 0.8637
H -1.2283 -1.3957 -2.1158
O 1.6621 0.4262 -3.0653
N 1.3103 1.3556 3.0100
H 2.0335 -2.7988 0.8876
O 1.0469 -1.6449 -3.1831
C -1.0229 -0.4822 -1.5572
C 0.9592 0.8107 -0.5719
C -1.9630 -0.3967 -0.3625
H -1.2155 0.3601 -2.2276
C 0.0397 1.4154 3.3771
H -2.8347 1.0672 0.9722
C 1.8081 -1.8415 0.4405
H -0.1398 1.5799 4.4299
H 0.5865 1.6437 -1.1697
C -1.9361 0.9463 0.3710
H 2.0450 0.8576 -0.6110
H -2.9744 -0.5562 -0.7365
C -0.7738 1.0924 1.3013
H 0.3260 -2.6376 -0.8046
H 2.3786 -0.9903 0.7833
SMILES: C=C[C@@]1([N+](=O)[O-])CCCc2ncnnc2C1

23
C7H9NO5S
H -0.1996 0.9069 1.7154
S 1.6368 -1.0457 0.7326
H 2.7818 2.0991 -1.7852
C 2.8145 1.9900 -0.7003
O -1.2142 -3.2646 0.0983
H -2.8758 -1.3920 0.8179
C -2.3348 -0.6471 0.2520
O -0.2854 -0.0187 -0.7663
H -0.2566 -1.9073 1.9203
C 1.1162 0.0671 -0.6207
O -0.3634 0.0828 2.2020
C -0.0715 -0.9853 1.3777
O 0.7487 2.1377 0.4940
H 1.6033 -0.2435 -1.5438
H -2.3659 1.1819 -0.7859
C -0.8805 -0.9358 0.0663
N -0.7837 -2.3452 -0.5797
H -3.9734 0.6153 -0.0554
C -2.9214 0.4444 -0.2267
C 1.4891 1.4929 -0.2146
O -0.3038 -2.4324 -1.6899
H 3.0503 2.9420 -0.2375
H 3.5894 1.2575 -0.4705
SMILES: C=C[C@@]1([N+](=O)[O-])O[C@@H](C(C)=O)S[C@H]1O

23
C7H9NO5S
H -1.0959 -2.4715 -2.7678
C -0.8122 1.4821 0.5722
O 1.5740 2.2518 -1.1504
C -0.7853 -2.4443 -1.7289
H 1.6934 -0.5664 2.4677
H 1.9430 2.2388 1.2374
S -1.8222 0.1932 1.3477
H -0.6806 2.2905 1.2867
C 0.5775 0.7616 0.3729
O 0.8322 0.3751 -1.9443
N 1.0502 1.1611 -1.0425
H -0.9447 -1.9935 0.9355
O 0.4443 -0.6178 0.4063
H 2.7575 0.8296 3.0634
O -2.1300 -0.4766 -1.5972
H -1.7984 1.3168 -1.0714
O -1.3532 2.0262 -0.5814
C 2.0396 0.4496 2.3524
C 1.6036 1.2214 1.3622
C -1.3720 -1.2451 -1.0516
H -1.1085 -3.3514 -1.2165
H 0.3005 -2.3902 -1.6604
C -0.9128 -1.0410 0.4080
SMILES: C=C[C@@]1([N+](=O)[O-])O[C@H](C(C)=O)S[C@@H]1O

23
C7H9NO5S
C 0.6109 -1.1527 -0.6876
O -1.2206 0.7561 -2.3204
C 1.4071 -2.2530 1.5083
H -3.5598 1.2320 1.1848
C 1.7086 -1.8733 0.0917
C -0.3713 0.9002 -0.1287
H 1.3164 -1.3474 2.1050
N 0.7501 1.6598 0.6478
C -1.6664 1.4889 0.3342
H 0.2568 2.1324 -1.8112
H 2.2042 -2.8846 1.8863
O -0.2912 -0.4395 0.1529
O 0.8226 2.8585 0.4354
C -2.6407 0.7618 0.8688
O 1.4489 1.0221 1.4073
C -0.0588 1.1085 -1.6161
H -0.9740 0.6096 -3.2370
H -2.5411 -0.3054 0.9935
O 2.7310 -2.1566 -0.4866
H -1.7519 2.5579 0.2027
H 0.0260 -1.9122 -1.2110
H 0.4496 -2.7713 1.5612
S 1.3435 0.0080 -1.8813
SMILES: C=C[C@@]1([N+](=O)[O-])O[C@H](C(C)=O)S[C@H]1O

46
C16H27ClOSi
H -0.6811 0.9757 -4.3708
C -0.2586 0.0396 -4.0042
H 0.1940 3.8324 -1.1676
H -1.6121 -3.6827 3.2263
H 1.0284 2.4252 0.0415
C -0.2730 1.2531 1.3618
H 2.0734 -0.3220 2.1862
C 1.5976 -1.2964 -1.9887
H -1.2118 -2.2007 4.1043
H 2.1850 -1.1989 -1.0743
C 0.6381 1.4144 0.1345
H -1.3493 4.1871 -2.1086
H -0.6152 -0.9795 -0.3296
C 1.1241 -0.8640 2.1336
H 0.8545 -2.0793 -1.8304
H 1.5028 0.7526 0.2146
H 2.8519 1.6710 -2.0564
H -1.9583 1.8788 -2.1300
H 2.7419 1.2334 -3.7601
C -1.0361 2.1653 -1.6337
C -1.4556 -0.4186 2.1454
H -0.4874 2.1964 1.8578
C -1.5434 0.5021 0.9104
H 1.7413 2.5390 -3.1207
C -1.1064 -2.7222 3.1439
Si 0.8160 0.3263 -2.5031
H 0.3222 -0.4055 -4.8137
C -1.1714 -0.0500 -0.4669
H -1.0846 -0.6373 -3.7788
O 0.2535 -3.0420 2.9144
C -1.7269 -1.9052 2.0161
C -0.0118 0.1071 2.3971
H -2.1076 -0.0065 2.9163
H -2.0450 -0.2721 -1.0789
H 0.1108 0.4937 3.4097
H 1.0684 -1.3070 1.1367
H 2.1522 -2.4753 3.1225
H 2.2732 -1.6420 -2.7738
H 1.0260 -1.5941 4.1641
Cl -3.0642 1.4469 0.8216
H -1.3406 -2.3086 1.0790
C 1.1744 -1.9975 3.1534
C 2.1623 1.5588 -2.8947
H -2.8074 -2.0673 2.0082
C -0.7065 3.4588 -1.6359
C -0.2376 1.0167 -1.0781
SMILES: C=C[C@@]1([Si](C)(C)C)C[C@@H]2[C@@H]3CCOCC[C@@H]3[C@]2(Cl)C1